**Bonds broken and formed (calculated, isolated molecules, 298.15 K, bond dissociation enthalpies in kcal/mol, ±0.5 kcal/mol)**

CN(C)N=CC=CCO + hydrogen bromide, Br → OCC=CBr + C=NN(C)C
Broken: C-C in CN(C)N=CC=CCO 108.1, Br-H in hydrogen bromide, Br 87.2
Formed: C-Br in OCC=CBr 80.1, C-H in C=NN(C)C 100.4
ΔH = 195.3 - 180.5 = 14.8 kcal/mol